# Calculated enthalpies of homolysis (isolated molecules, 298.15 K, some bonds left out, ±2 kJ/mol)

## CN(C)C(C)(O)C#N

{"bond": "C-N", "radicals_formed": "[CH3] + C[N]C(C)(O)C#N", "enthalpy_of_homolysis_kj_per_mol": 334.5}
{"bond": "C-N", "radicals_formed": "C[N]C + C[C](O)C#N", "enthalpy_of_homolysis_kj_per_mol": 290.9}
{"bond": "C-C", "radicals_formed": "CN(C)[C](O)C#N + [CH3]", "enthalpy_of_homolysis_kj_per_mol": 318.7}
{"bond": "C-O", "radicals_formed": "C[C](C#N)N(C)C + [OH]", "enthalpy_of_homolysis_kj_per_mol": 337.1}
{"bond": "C-C", "radicals_formed": "C[C](O)N(C)C + [C]#N", "enthalpy_of_homolysis_kj_per_mol": 465.9}
{"bond": "C-H", "radicals_formed": "[CH2]N(C)C(C)(O)C#N + [H]", "enthalpy_of_homolysis_kj_per_mol": 394.8}
{"bond": "C-H", "radicals_formed": "[CH2]C(O)(C#N)N(C)C + [H]", "enthalpy_of_homolysis_kj_per_mol": 432.1}
{"bond": "O-H", "radicals_formed": "CN(C)C(C)([O])C#N + [H]", "enthalpy_of_homolysis_kj_per_mol": 445.3}

## CN(C)CC(O)(C#N)c1cccs1

{"bond": "C-N", "radicals_formed": "[CH3] + C[N]CC(O)(C#N)c1cccs1", "enthalpy_of_homolysis_kj_per_mol": 328.6}
{"bond": "C-N", "radicals_formed": "C[N]C + [CH2]C(O)(C#N)c1cccs1", "enthalpy_of_homolysis_kj_per_mol": 352.0}
{"bond": "C-C", "radicals_formed": "[CH2]N(C)C + N#C[C](O)c1cccs1", "enthalpy_of_homolysis_kj_per_mol": 267.7}
{"bond": "C-O", "radicals_formed": "CN(C)C[C](C#N)c1cccs1 + [OH]", "enthalpy_of_homolysis_kj_per_mol": 313.0}
{"bond": "C-C", "radicals_formed": "CN(C)C[C](O)c1cccs1 + [C]#N", "enthalpy_of_homolysis_kj_per_mol": 403.8}
{"bond": "C-C", "radicals_formed": "CN(C)C[C](O)C#N + [c]1cccs1", "enthalpy_of_homolysis_kj_per_mol": 388.1}
{"bond": "C-H", "radicals_formed": "[CH2]N(C)CC(O)(C#N)c1cccs1 + [H]", "enthalpy_of_homolysis_kj_per_mol": 400.1}
{"bond": "C-H", "radicals_formed": "CN(C)[CH]C(O)(C#N)c1cccs1 + [H]", "enthalpy_of_homolysis_kj_per_mol": 394.5}
{"bond": "C-H", "radicals_formed": "CN(C)CC(O)(C#N)c1[c]ccs1 + [H]", "enthalpy_of_homolysis_kj_per_mol": 486.8}
{"bond": "C-H", "radicals_formed": "CN(C)CC(O)(C#N)c1c[c]cs1 + [H]", "enthalpy_of_homolysis_kj_per_mol": 484.2}
{"bond": "C-H", "radicals_formed": "CN(C)CC(O)(C#N)c1cc[c]s1 + [H]", "enthalpy_of_homolysis_kj_per_mol": 492.2}

## COC(=O)C(C)(O)C#N

{"bond": "C-O", "radicals_formed": "[CH3] + CC(O)(C#N)C([O])=O", "enthalpy_of_homolysis_kj_per_mol": 386.3}
{"bond": "C-O", "radicals_formed": "C[O] + CC(O)([C]=O)C#N", "enthalpy_of_homolysis_kj_per_mol": 429.5}
{"bond": "C-C", "radicals_formed": "CO[C]=O + C[C](O)C#N", "enthalpy_of_homolysis_kj_per_mol": 323.2}
{"bond": "C-C", "radicals_formed": "COC(=O)[C](O)C#N + [CH3]", "enthalpy_of_homolysis_kj_per_mol": 300.2}
{"bond": "C-O", "radicals_formed": "COC(=O)[C](C)C#N + [OH]", "enthalpy_of_homolysis_kj_per_mol": 341.4}
{"bond": "C-C", "radicals_formed": "COC(=O)[C](C)O + [C]#N", "enthalpy_of_homolysis_kj_per_mol": 406.9}
{"bond": "C-H", "radicals_formed": "[CH2]OC(=O)C(C)(O)C#N + [H]", "enthalpy_of_homolysis_kj_per_mol": 421.3}
{"bond": "C-H", "radicals_formed": "[CH2]C(O)(C#N)C(=O)OC + [H]", "enthalpy_of_homolysis_kj_per_mol": 436.5}
{"bond": "O-H", "radicals_formed": "COC(=O)C(C)([O])C#N + [H]", "enthalpy_of_homolysis_kj_per_mol": 468.9}

## COC(=O)CC(O)(C#N)CN

{"bond": "C-O", "radicals_formed": "[CH3] + N#CC(O)(CN)CC([O])=O", "enthalpy_of_homolysis_kj_per_mol": 377.4}
{"bond": "C-O", "radicals_formed": "C[O] + N#CC(O)(CN)C[C]=O", "enthalpy_of_homolysis_kj_per_mol": 430.8}
{"bond": "C-C", "radicals_formed": "CO[C]=O + [CH2]C(O)(C#N)CN", "enthalpy_of_homolysis_kj_per_mol": 398.8}
{"bond": "C-C", "radicals_formed": "[CH2]C(=O)OC + N#C[C](O)CN", "enthalpy_of_homolysis_kj_per_mol": 313.3}
{"bond": "C-O", "radicals_formed": "COC(=O)C[C](C#N)CN + [OH]", "enthalpy_of_homolysis_kj_per_mol": 375.8}
{"bond": "C-C", "radicals_formed": "COC(=O)C[C](O)CN + [C]#N", "enthalpy_of_homolysis_kj_per_mol": 472.0}
{"bond": "C-C", "radicals_formed": "COC(=O)C[C](O)C#N + [CH2]N", "enthalpy_of_homolysis_kj_per_mol": 306.4}
{"bond": "C-N", "radicals_formed": "[CH2]C(O)(C#N)CC(=O)OC + [NH2]", "enthalpy_of_homolysis_kj_per_mol": 376.5}
{"bond": "C-H", "radicals_formed": "[CH2]OC(=O)CC(O)(C#N)CN + [H]", "enthalpy_of_homolysis_kj_per_mol": 421.1}
{"bond": "C-H", "radicals_formed": "COC(=O)[CH]C(O)(C#N)CN + [H]", "enthalpy_of_homolysis_kj_per_mol": 410.5}
{"bond": "O-H", "radicals_formed": "COC(=O)CC([O])(C#N)CN + [H]", "enthalpy_of_homolysis_kj_per_mol": 459.1}
{"bond": "C-H", "radicals_formed": "COC(=O)CC(O)(C#N)[CH]N + [H]", "enthalpy_of_homolysis_kj_per_mol": 400.6}
{"bond": "N-H", "radicals_formed": "COC(=O)CC(O)(C#N)C[NH] + [H]", "enthalpy_of_homolysis_kj_per_mol": 427.5}

## COCC(C)(O)C#N

{"bond": "C-O", "radicals_formed": "[CH3] + CC(O)(C#N)C[O]", "enthalpy_of_homolysis_kj_per_mol": 356.0}
{"bond": "C-O", "radicals_formed": "C[O] + [CH2]C(C)(O)C#N", "enthalpy_of_homolysis_kj_per_mol": 370.1}
{"bond": "C-C", "radicals_formed": "[CH2]OC + C[C](O)C#N", "enthalpy_of_homolysis_kj_per_mol": 314.9}
{"bond": "C-C", "radicals_formed": "COC[C](O)C#N + [CH3]", "enthalpy_of_homolysis_kj_per_mol": 333.1}
{"bond": "C-O", "radicals_formed": "COC[C](C)C#N + [OH]", "enthalpy_of_homolysis_kj_per_mol": 365.5}
{"bond": "C-C", "radicals_formed": "COC[C](C)O + [C]#N", "enthalpy_of_homolysis_kj_per_mol": 470.0}
{"bond": "C-H", "radicals_formed": "[CH2]OCC(C)(O)C#N + [H]", "enthalpy_of_homolysis_kj_per_mol": 408.2}
{"bond": "C-H", "radicals_formed": "CO[CH]C(C)(O)C#N + [H]", "enthalpy_of_homolysis_kj_per_mol": 404.7}
{"bond": "C-H", "radicals_formed": "[CH2]C(O)(C#N)COC + [H]", "enthalpy_of_homolysis_kj_per_mol": 436.7}
{"bond": "O-H", "radicals_formed": "COCC(C)([O])C#N + [H]", "enthalpy_of_homolysis_kj_per_mol": 455.5}

## COCC(O)(C#N)CCC#N

{"bond": "C-O", "radicals_formed": "[CH3] + N#CCCC(O)(C#N)C[O]", "enthalpy_of_homolysis_kj_per_mol": 358.5}
{"bond": "C-O", "radicals_formed": "C[O] + [CH2]C(O)(C#N)CCC#N", "enthalpy_of_homolysis_kj_per_mol": 370.5}
{"bond": "C-C", "radicals_formed": "[CH2]OC + N#CCC[C](O)C#N", "enthalpy_of_homolysis_kj_per_mol": 321.3}
{"bond": "C-O", "radicals_formed": "COC[C](C#N)CCC#N + [OH]", "enthalpy_of_homolysis_kj_per_mol": 365.6}
{"bond": "C-C", "radicals_formed": "COC[C](O)CCC#N + [C]#N", "enthalpy_of_homolysis_kj_per_mol": 465.3}
{"bond": "C-C", "radicals_formed": "COC[C](O)C#N + [CH2]CC#N", "enthalpy_of_homolysis_kj_per_mol": 333.6}
{"bond": "C-C", "radicals_formed": "[CH2]C(O)(C#N)COC + [CH2]C#N", "enthalpy_of_homolysis_kj_per_mol": 356.9}
{"bond": "C-C", "radicals_formed": "[CH2]CC(O)(C#N)COC + [C]#N", "enthalpy_of_homolysis_kj_per_mol": 503.6}
{"bond": "C-H", "radicals_formed": "[CH2]OCC(O)(C#N)CCC#N + [H]", "enthalpy_of_homolysis_kj_per_mol": 412.6}
{"bond": "C-H", "radicals_formed": "CO[CH]C(O)(C#N)CCC#N + [H]", "enthalpy_of_homolysis_kj_per_mol": 400.7}
{"bond": "O-H", "radicals_formed": "COCC([O])(C#N)CCC#N + [H]", "enthalpy_of_homolysis_kj_per_mol": 458.2}
{"bond": "C-H", "radicals_formed": "COCC(O)(C#N)[CH]CC#N + [H]", "enthalpy_of_homolysis_kj_per_mol": 428.9}
{"bond": "C-H", "radicals_formed": "COCC(O)(C#N)C[CH]C#N + [H]", "enthalpy_of_homolysis_kj_per_mol": 391.9}

## COCC(O)(C#N)c1ccc(N)cc1

{"bond": "C-O", "radicals_formed": "[CH3] + N#CC(O)(C[O])c1ccc(N)cc1", "enthalpy_of_homolysis_kj_per_mol": 354.5}
{"bond": "C-O", "radicals_formed": "C[O] + [CH2]C(O)(C#N)c1ccc(N)cc1", "enthalpy_of_homolysis_kj_per_mol": 371.5}
{"bond": "C-C", "radicals_formed": "[CH2]OC + N#C[C](O)c1ccc(N)cc1", "enthalpy_of_homolysis_kj_per_mol": 275.3}
{"bond": "C-O", "radicals_formed": "COC[C](C#N)c1ccc(N)cc1 + [OH]", "enthalpy_of_homolysis_kj_per_mol": 316.5}
{"bond": "C-C", "radicals_formed": "COC[C](O)c1ccc(N)cc1 + [C]#N", "enthalpy_of_homolysis_kj_per_mol": 425.1}
{"bond": "C-C", "radicals_formed": "COC[C](O)C#N + Nc1cc[c]cc1", "enthalpy_of_homolysis_kj_per_mol": 384.8}
{"bond": "C-N", "radicals_formed": "COCC(O)(C#N)c1cc[c]cc1 + [NH2]", "enthalpy_of_homolysis_kj_per_mol": 439.4}
{"bond": "C-H", "radicals_formed": "[CH2]OCC(O)(C#N)c1ccc(N)cc1 + [H]", "enthalpy_of_homolysis_kj_per_mol": 407.7}
{"bond": "C-H", "radicals_formed": "CO[CH]C(O)(C#N)c1ccc(N)cc1 + [H]", "enthalpy_of_homolysis_kj_per_mol": 406.9}
{"bond": "O-H", "radicals_formed": "COCC([O])(C#N)c1ccc(N)cc1 + [H]", "enthalpy_of_homolysis_kj_per_mol": 450.5}
{"bond": "C-H", "radicals_formed": "COCC(O)(C#N)c1[c]cc(N)cc1 + [H]", "enthalpy_of_homolysis_kj_per_mol": 473.3}
{"bond": "C-H", "radicals_formed": "COCC(O)(C#N)c1c[c]c(N)cc1 + [H]", "enthalpy_of_homolysis_kj_per_mol": 474.3}
{"bond": "N-H", "radicals_formed": "COCC(O)(C#N)c1ccc([NH])cc1 + [H]", "enthalpy_of_homolysis_kj_per_mol": 384.8}

## COCC(O)C#N

{"bond": "C-O", "radicals_formed": "[CH3] + N#CC(O)C[O]", "enthalpy_of_homolysis_kj_per_mol": 356.9}
{"bond": "C-O", "radicals_formed": "C[O] + [CH2]C(O)C#N", "enthalpy_of_homolysis_kj_per_mol": 367.6}
{"bond": "C-C", "radicals_formed": "[CH2]OC + N#C[CH]O", "enthalpy_of_homolysis_kj_per_mol": 316.6}
{"bond": "C-O", "radicals_formed": "COC[CH]C#N + [OH]", "enthalpy_of_homolysis_kj_per_mol": 361.8}
{"bond": "C-C", "radicals_formed": "COC[CH]O + [C]#N", "enthalpy_of_homolysis_kj_per_mol": 470.6}
{"bond": "C-H", "radicals_formed": "[CH2]OCC(O)C#N + [H]", "enthalpy_of_homolysis_kj_per_mol": 407.9}
{"bond": "C-H", "radicals_formed": "CO[CH]C(O)C#N + [H]", "enthalpy_of_homolysis_kj_per_mol": 404.5}
{"bond": "C-H", "radicals_formed": "COC[C](O)C#N + [H]", "enthalpy_of_homolysis_kj_per_mol": 361.1}
{"bond": "O-H", "radicals_formed": "COCC([O])C#N + [H]", "enthalpy_of_homolysis_kj_per_mol": 452.6}